**Calculated geometry and vibrations of CC(C)(C)c1nnn(C#N)c1CCl, C8H11ClN4 (gas phase, Å, at the energy minimum)**

24
CC(C)(C)c1nnn(C#N)c1CCl C8H11ClN4
C -0.821 -0.432 -1.665
H 1.525 0.736 -1.807
C -0.009 0.218 0.623
H -1.660 -0.887 -2.189
H 2.902 1.318 -0.855
H -0.688 0.573 -2.068
C 2.113 0.572 -0.914
H -3.234 -0.039 -0.472
H 0.066 -1.028 -1.881
C 1.271 0.595 0.304
H -2.168 -2.290 -0.198
Cl 2.924 -1.015 -1.099
C 3.025 1.515 1.733
N 4.093 1.938 1.881
C -1.130 -0.396 -0.171
H -2.648 0.461 1.122
N 1.793 1.024 1.503
C -2.403 0.421 0.063
N -0.190 0.440 1.971
H -2.283 1.441 -0.302
H -1.567 -1.827 1.401
H -0.444 -2.430 0.175
C -1.338 -1.827 0.337
N 0.871 0.920 2.507

Harmonic vibrations (cm^-1): 27, 56, 66, 114, 136, 170, 228, 245, 271, 285, 299, 319, 346, 367, 371, 451, 479, 486, 543, 573, 651, 691, 722, 755, 778, 852, 923, 952, 962, 970, 1049, 1053, 1058, 1100, 1186, 1201, 1248, 1252, 1275, 1302, 1330, 1390, 1401, 1405, 1431, 1454, 1486, 1490, 1497, 1507, 1510, 1517, 1533, 1627, 2311, 3028, 3033, 3037, 3106, 3108, 3110, 3112, 3116, 3127, 3135, 3193
Zero-point energy: 118.4 kcal/mol
Entropy at 298.15 K (vibrations below 60 cm^-1 counted as 60): 476.6 J/(mol K)
Rotational constants (GHz): 0.974, 0.576, 0.412